## Calculated conformers (gas phase, atoms numbered as in the SMILES, hydrogens last, machine-learned potential, ±0.1 kcal/mol)

### CN(C)C=C=Cc1ccc([N+](=O)[O-])cc1

| conformer | shape | ΔE (kcal/mol) |
| --- | --- | --- |
| 1 | C1-N2-C4-C5 140°; C5-C6-C7-C8 -180°; C9-C10-N11-O12 179° | 0.00 |
| 2 | C1-N2-C4-C5 9°; C5-C6-C7-C8 1°; C9-C10-N11-O12 -180° | 0.16 |

### COC(=O)C=C=CB(O)O

| conformer | shape | ΔE (kcal/mol) |
| --- | --- | --- |
| 1 | C1-O2-C3-O4 1°; O2-C3-C5-C6 4°; C6-C7-B8-O9 2°; C7-B8-O9-H16 1°; C7-B8-O10-H17 -180° | 0.00 |
| 2 | C1-O2-C3-O4 0°; O2-C3-C5-C6 4°; C6-C7-B8-O9 1°; C7-B8-O9-H16 1°; C7-B8-O10-H17 0° | 2.53 |
| 3 | C1-O2-C3-O4 0°; O2-C3-C5-C6 -177°; C6-C7-B8-O9 4°; C7-B8-O9-H16 3°; C7-B8-O10-H17 0° | 2.77 |
| 4 | C1-O2-C3-O4 0°; O2-C3-C5-C6 -180°; C6-C7-B8-O9 5°; C7-B8-O9-H16 -179°; C7-B8-O10-H17 180° | 4.21 |

### COC(=O)C=C=CC(N)=O

| conformer | shape | ΔE (kcal/mol) |
| --- | --- | --- |
| 1 | C1-O2-C3-O4 1°; O2-C3-C5-C6 2°; C6-C7-C8-N9 2°; C7-C8-N9-H16 174° | 0.00 |
| 2 | C1-O2-C3-O4 0°; O2-C3-C5-C6 167°; C6-C7-C8-N9 -25°; C7-C8-N9-H16 -18° | 0.10 |
| 3 | C1-O2-C3-O4 1°; O2-C3-C5-C6 2°; C6-C7-C8-N9 -179°; C7-C8-N9-H16 179° | 2.02 |

### COC(=O)C=C=CC=O

| conformer | shape | ΔE (kcal/mol) |
| --- | --- | --- |
| 1 | C1-O2-C3-O4 0°; O2-C3-C5-C6 3°; C6-C7-C8-O9 -180° | 0.00 |
| 2 | C1-O2-C3-O4 1°; O2-C3-C5-C6 3°; C6-C7-C8-O9 0° | 2.81 |